# Geometry (computed, gas phase, Å, at the energy minimum)

45
C16H21NO6S
H 5.695 -0.135 -0.433
H 6.190 2.063 -0.028
C -2.833 2.157 2.052
O 2.324 -3.336 -1.214
O -0.260 -1.729 1.060
H -4.634 -0.484 0.529
H 0.609 -0.278 2.248
C -2.513 0.129 0.692
C 3.705 -0.675 -1.013
O -1.166 0.218 -1.269
H -3.651 -1.804 -3.052
O -0.109 -3.017 -1.634
C 2.416 -0.218 -1.270
C 2.140 1.147 -1.169
H 0.361 0.192 0.556
O -3.079 -0.939 -1.325
C 3.133 2.045 -0.811
H -2.902 3.223 1.845
C 0.903 -2.407 0.711
C -1.421 0.203 1.770
C 4.695 0.228 -0.635
H -1.776 -0.381 2.624
H -0.771 2.218 1.416
C 4.415 1.584 -0.535
H -3.846 1.837 0.061
C -0.070 -0.355 1.393
C -2.164 -0.199 -0.711
H 3.937 -1.723 -1.114
C -3.910 -0.058 1.205
N 1.361 -1.079 -1.674
H 2.925 3.103 -0.739
O 5.354 2.509 -0.175
C -2.787 -1.255 -2.697
H 1.138 1.502 -1.376
H 0.464 -0.613 -1.800
H 0.841 -3.438 1.061
H 1.811 -1.940 1.101
H -4.004 -0.357 2.240
C -1.375 1.686 2.156
S 1.124 -2.575 -1.068
H -1.893 -1.869 -2.746
H -3.367 1.969 2.985
H -2.649 -0.341 -3.270
C -3.425 1.331 0.919
H -0.936 1.856 3.139
SMILES: COC(=O)[C@]12C[C@H]1CC[C@@H]2COCS(=O)(=O)Nc1ccc(O)cc1

27
C8H14F2O3
H 3.669 0.072 0.185
H -0.591 0.508 2.948
C -0.167 -0.222 -1.125
C -1.066 0.650 0.889
H 2.813 -1.972 -0.782
F -2.817 0.968 4.094
H 1.783 -1.472 0.551
H -2.106 0.430 -1.794
C 2.088 -1.221 -0.465
C 2.772 0.130 -0.436
H 3.556 1.327 -1.764
F -3.729 0.828 2.112
H 0.419 -2.261 -1.337
O -0.598 -0.423 0.251
C 0.884 -1.275 -1.400
O 3.107 0.481 -1.773
C -1.454 0.317 2.309
H -1.826 -1.316 -1.941
H 2.111 0.886 0.001
H 0.257 0.777 -1.191
H 1.217 -1.137 -2.429
C -1.369 -0.332 -2.036
H -2.430 2.245 2.611
C -2.594 1.182 2.770
H -1.056 -0.193 -3.070
O -1.145 1.757 0.418
H -1.728 -0.731 2.405
SMILES: C[C@H](CCCO)OC(=O)CC(F)F

32
C13H18O
H 0.441 0.605 -0.920
C 1.423 2.344 0.744
C -1.698 -1.066 -0.776
H 0.661 4.350 0.685
H -2.425 -4.364 -0.397
C -1.447 0.185 0.019
O 0.098 1.825 0.699
H 0.403 -0.566 1.884
H 2.870 -0.656 1.654
C 0.031 0.539 0.100
C 0.852 -0.466 0.891
H 3.338 1.835 1.570
H -1.769 -2.145 -3.999
H -1.406 -0.102 -2.670
H 0.807 -1.441 0.405
H 1.812 2.381 -0.285
C 2.293 0.016 1.019
C -1.827 -2.189 -2.920
C 1.323 3.744 1.301
H -1.831 0.076 1.034
H 2.305 4.214 1.329
H -2.055 -2.315 0.928
H 0.921 3.713 2.313
C -2.115 -3.393 -2.285
H -1.964 1.030 -0.437
C 2.321 1.437 1.569
H -2.281 -4.289 -2.867
C -1.988 -2.278 -0.152
H 1.960 1.445 2.601
H 2.763 0.003 0.031
C -2.196 -3.434 -0.898
C -1.621 -1.038 -2.170
SMILES: C[C@H]1CCC[C@@H](Cc2ccccc2)O1

46
C15H23N5O2S
C 4.894 1.064 0.786
C -3.726 -0.339 -2.567
N 2.509 -3.001 0.108
H -2.641 -1.250 1.433
C -2.889 0.026 -0.096
H 0.481 -2.557 2.506
N -4.001 0.564 0.644
O -2.112 1.021 -0.774
C 1.424 -0.637 2.353
O 0.427 -2.151 -0.101
N 4.885 -0.175 1.261
C 1.400 -2.144 2.091
H 2.581 -3.071 -0.892
C -3.423 -0.868 -1.194
H -1.564 1.735 1.093
H -3.504 0.700 -2.756
H -1.443 2.875 -0.262
H -4.599 1.093 0.024
N 3.743 -0.673 1.734
H 3.358 -2.930 0.643
H 1.804 1.490 -1.584
S 1.103 2.333 1.179
H 0.602 2.404 -3.459
H -0.965 2.451 -2.481
H 2.249 -2.626 2.569
H -3.674 1.174 1.382
H -1.368 -1.246 0.394
C 2.618 0.044 1.735
H -2.614 -2.267 -2.706
C 3.759 1.869 0.727
C -2.548 -1.252 -2.347
C 2.572 1.352 1.206
H 1.458 -0.465 3.431
H -4.088 -1.628 -0.809
C 0.164 1.442 -0.133
N -2.051 -0.658 0.865
H 3.798 2.864 0.308
H 5.851 1.412 0.423
C -1.297 1.836 0.041
H 0.500 -0.187 2.001
H 0.254 0.376 0.083
C 0.092 2.229 -2.523
H -4.592 -0.734 -3.076
H -1.567 -0.804 -2.387
C 0.752 1.731 -1.478
C 1.389 -2.425 0.604
SMILES: C=C[C@H](COC(N)(N)C1CC1)Sc1ccnnc1CCC(N)=O

16
C5H8F2O
O -2.619 -0.306 0.197
F 2.243 0.613 -0.513
H -0.353 0.064 1.389
H -0.213 0.482 -1.630
C 0.181 -0.035 0.443
C -0.602 0.704 -0.633
H -0.513 1.788 -0.515
H 0.904 -1.640 -0.812
C 1.530 0.606 0.649
C 0.354 -1.514 0.120
F 1.394 1.906 1.029
H -0.617 -1.992 0.023
H 2.134 0.101 1.403
H 0.903 -2.024 0.910
H -2.655 0.858 -1.436
C -2.071 0.389 -0.624
SMILES: C[C@H](CC=O)C(F)F

28
C13H14O
C 0.774 0.309 -0.126
C -0.081 -0.957 1.731
H 0.777 0.530 -1.188
C 0.756 -0.251 2.580
H 2.252 1.282 2.749
H -1.868 -2.809 0.688
H 0.196 4.737 0.358
H 2.856 1.831 -0.825
C 0.592 3.737 0.457
H -0.061 2.980 0.869
H -0.858 -1.056 -1.621
H 2.456 4.252 -0.325
O -3.309 -4.029 -0.980
C -2.537 -2.656 -2.761
C 1.839 3.459 0.082
H -3.214 -3.271 -3.343
H -1.525 -2.753 -3.155
C -0.079 -0.685 0.357
C -0.930 -1.401 -0.595
C 2.503 2.110 0.171
H -0.733 -1.717 2.135
H -2.829 -1.610 -2.847
H 3.398 2.203 0.791
C 1.622 1.024 0.717
C -1.760 -2.418 -0.315
C -2.591 -3.107 -1.322
H 0.751 -0.468 3.639
C 1.603 0.734 2.078
SMILES: C=CCc1cccc(/C=C/C(C)=O)c1